## Reaction thermochemistry (computed, isolated molecules, 298.15 K, from a machine-learned potential, ±0.7 kcal/mol)

reaction: type | heat of reaction (kcal/mol)
CN(C)c1cncc(C(F)(F)F)c1 + ClCl = CN(CCl)c1cncc(C(F)(F)F)c1 + Cl: chlorination of a saturated carbon | -32.1
CN(C)c1cncc(C(F)(F)F)c1 + O[N+](=O)[O-] = CN(C)c1cc(C(F)(F)F)cnc1[N+](=O)[O-] + O: nitration of the aromatic ring with nitric acid | -23.5
CN(C)c1cncc(C(F)(F)F)c1 + O[N+](=O)[O-] = CN(C)c1cnc([N+](=O)[O-])c(C(F)(F)F)c1 + O: nitration of the aromatic ring with nitric acid | -23.6
CN(C)c1cncc(C(F)(F)F)c1 + ClCl = CN(C)c1cc(C(F)(F)F)cnc1Cl + Cl: chlorination of the aromatic ring | -28.3
CN(C)c1cncc(C(F)(F)F)c1 + C = Cc1cncc(N(C)C)c1 + FC(F)F: exchange of groups with methane | 4.8
CN(C)c1cncc(C(F)(F)F)c1 + ClCl = CN(C)c1cnc(Cl)c(C(F)(F)F)c1 + Cl: chlorination of the aromatic ring | -27.7
CC(=O)CCS(=O)(=O)O + CO = COC(C)(O)CCS(=O)(=O)O: addition of methanol to the carbonyl group | -8.7
CC(=O)CCS(=O)(=O)O + ClCl = O=C(CCl)CCS(=O)(=O)O + Cl: chlorination of a saturated carbon | -23.7
CC(=O)CCS(=O)(=O)O + ClCl = CC(=O)C(Cl)CS(=O)(=O)O + Cl: chlorination of a saturated carbon | -25.2
CC(=O)CCS(=O)(=O)O + [H][H] = CC(O)CCS(=O)(=O)O: hydrogenation of the C=O bond | -15.3
CC(=O)CCS(=O)(=O)O + CN = CN=C(C)CCS(=O)(=O)O + O: imine formation with methylamine | -4.6
CC(=O)CCS(=O)(=O)O + NO = CC(CCS(=O)(=O)O)=NO + O: oxime formation | -9.6
CC(=O)CCS(=O)(=O)O + C = CC=O + CCCS(=O)(=O)O: exchange of groups with methane | 12.9
CC(=O)CCS(=O)(=O)O + O = CC(O)(O)CCS(=O)(=O)O: hydration of the carbonyl group | -6.3
CC(C)(CN)[N+](=O)[O-] + ClCl = CC(CN)(CCl)[N+](=O)[O-] + Cl: chlorination of a saturated carbon | -26.9
CC(C)(CN)[N+](=O)[O-] + C = CC(C)(C)[N+](=O)[O-] + CN: exchange of groups with methane | 5.2
CC(C)(CN)[N+](=O)[O-] + ClCl = CC(C)(C(N)Cl)[N+](=O)[O-] + Cl: chlorination of a saturated carbon | -32.4
CC(C)(CN)[N+](=O)[O-] + 3 [H][H] = CC(C)(N)CN + 2 O: reduction of the nitro group with hydrogen | -102.6
CC(C)(CN)[N+](=O)[O-] + C = CC + CC(CN)[N+](=O)[O-]: exchange of groups with methane | 5.9
COC(=O)C(C)OC(C)=O + ClCl = COC(=O)C(C)OC(=O)CCl + Cl: chlorination of a saturated carbon | -23.0
COC(=O)C(C)OC(C)=O + O = CC(=O)OC(C)C(=O)O + CO: hydrolysis of the C(=O)-O bond | 5.2
COC(=O)C(C)OC(C)=O + ClCl = COC(=O)C(CCl)OC(C)=O + Cl: chlorination of a saturated carbon | -25.7
COC(=O)C(C)OC(C)=O + C = CCOC(C)=O + COC(C)=O: exchange of groups with methane | 2.7
COC(=O)C(C)OC(C)=O + O = CC(=O)O + COC(=O)C(C)O: hydrolysis of the C(=O)-O bond | 1.5
COc1cccnc1C=O + OO = COc1cccnc1C(=O)O + O: oxidation of the C(=O)-H group with hydrogen peroxide | -87.3
COc1cccnc1C=O + C#N = COc1cccnc1C(O)C#N: addition of hydrogen cyanide to the carbonyl group | -16.8
COc1cccnc1C=O + CO = COc1cccnc1C(O)OC: addition of methanol to the carbonyl group | -14.1
COc1cccnc1C=O + O[N+](=O)[O-] = COc1ccc([N+](=O)[O-])nc1C=O + O: nitration of the aromatic ring with nitric acid | -28.5
COc1cccnc1C=O + O = COc1cccnc1C(O)O: hydration of the carbonyl group | -8.9
COc1cccnc1C=O + NO = COc1cccnc1C=NO + O: oxime formation | -15.5
COc1cccnc1C=O + ClCl = O=Cc1ncccc1OCCl + Cl: chlorination of a saturated carbon | -30.5
COc1cccnc1C=O + C = C=O + COc1cccnc1C: exchange of groups with methane | 6.9
C=CCC(=O)C=CCS(C)(=O)=O + O = C=CCC(O)(O)C=CCS(C)(=O)=O: hydration of the carbonyl group | -6.3
C=CCC(=O)C=CCS(C)(=O)=O + Br = CC(Br)CC(=O)C=CCS(C)(=O)=O: addition of hydrogen bromide to the C=C bond | -18.9
C=CCC(=O)C=CCS(C)(=O)=O + BrBr = C=CCC(=O)C(Br)C(Br)CS(C)(=O)=O: addition of bromine to the C=C bond | -23.2
C=CCC(=O)C=CCS(C)(=O)=O + C=CC=C = C=CCC(=O)C1CC=CCC1CS(C)(=O)=O: Diels-Alder reaction with 1,3-butadiene | -38.5
C=CCC(=O)C=CCS(C)(=O)=O + O = C=CCC(=O)C(O)CCS(C)(=O)=O: addition of water to the C=C bond | -11.3
C=CCC(=O)C=CCS(C)(=O)=O + C = C=CCC=O + CC=CCS(C)(=O)=O: exchange of groups with methane | 9.7
C=CCC(=O)C=CCS(C)(=O)=O + [H][H] = C=CCC(O)C=CCS(C)(=O)=O: hydrogenation of the C=O bond | -14.4
C=CCC(=O)C=CCS(C)(=O)=O + [H][H] = CCCC(=O)C=CCS(C)(=O)=O: hydrogenation of the C=C bond | -31.0
NCc1cccc2ccc(O)cc12 + O[N+](=O)[O-] = NCc1c([N+](=O)[O-])ccc2ccc(O)cc12 + O: nitration of the aromatic ring with nitric acid | -28.5
NCc1cccc2ccc(O)cc12 + ClCl = NCc1c(Cl)ccc2ccc(O)cc12 + Cl: chlorination of the aromatic ring | -29.1
NCc1cccc2ccc(O)cc12 + ClCl = NCc1cccc2cc(Cl)c(O)cc12 + Cl: chlorination of the aromatic ring | -29.8
NCc1cccc2ccc(O)cc12 + C = CN + Cc1cccc2ccc(O)cc12: exchange of groups with methane | 3.8
NCc1cccc2ccc(O)cc12 + O[N+](=O)[O-] = NCc1cc([N+](=O)[O-])cc2ccc(O)cc12 + O: nitration of the aromatic ring with nitric acid | -31.8
NCc1cccc2ccc(O)cc12 + ClCl = NC(Cl)c1cccc2ccc(O)cc12 + Cl: chlorination of a saturated carbon | -33.2
COC(=O)C(O)C(=O)OCNC(C)=O + ClCl = COC(=O)C(O)(Cl)C(=O)OCNC(C)=O + Cl: chlorination of a saturated carbon | -24.0
COC(=O)C(O)C(=O)OCNC(C)=O + O = CC(=O)NCO + COC(=O)C(O)C(=O)O: hydrolysis of the C(=O)-O bond | 3.6
COC(=O)C(O)C(=O)OCNC(C)=O + C = CC(=O)NCOC(=O)C(C)O + COC=O: exchange of groups with methane | 4.8
COC(=O)C(O)C(=O)OCNC(C)=O + ClCl = CC(=O)NCOC(=O)C(O)C(=O)OCCl + Cl: chlorination of a saturated carbon | -24.5
COC(=O)C(O)C(=O)OCNC(C)=O = COC(=O)C(=O)C(=O)OCNC(C)=O + [H][H]: loss of hydrogen from the alcohol | 29.9
COC(=O)C(O)C(=O)OCNC(C)=O + O = CC(=O)O + COC(=O)C(O)C(=O)OCN: hydrolysis of the C(=O)-N bond | 5.4
COC(=O)C(O)C(=O)OCNC(C)=O + O = CC(=O)NCOC(=O)C(O)C(=O)O + CO: hydrolysis of the C(=O)-O bond | 6.8
COc1ccc2cccc(CO)c2c1 + ClCl = COc1ccc2cccc(C(O)Cl)c2c1 + Cl: chlorination of a saturated carbon | -32.0
COc1ccc2cccc(CO)c2c1 + ClCl = COc1cc(Cl)c2cccc(CO)c2c1 + Cl: chlorination of the aromatic ring | -29.0
COc1ccc2cccc(CO)c2c1 + O[N+](=O)[O-] = COc1cc2c(CO)cccc2cc1[N+](=O)[O-] + O: nitration of the aromatic ring with nitric acid | -24.5
COc1ccc2cccc(CO)c2c1 + C = CO + COc1ccc2cccc(C)c2c1: exchange of groups with methane | 5.1
COc1ccc2cccc(CO)c2c1 + ClCl = COc1ccc2cc(Cl)cc(CO)c2c1 + Cl: chlorination of the aromatic ring | -29.4
COc1ccc2cccc(CO)c2c1 + ClCl = OCc1cccc2ccc(OCCl)cc12 + Cl: chlorination of a saturated carbon | -30.0
COc1ccc2cccc(CO)c2c1 = COc1ccc2cccc(C=O)c2c1 + [H][H]: loss of hydrogen from the alcohol | 14.0
COc1ccc2cccc(CO)c2c1 + O[N+](=O)[O-] = COc1ccc2cccc(CO)c2c1[N+](=O)[O-] + O: nitration of the aromatic ring with nitric acid | -19.5
O=CC1CC(=O)OC1=O + ClCl = O=CC1C(=O)OC(=O)C1Cl + Cl: chlorination of a saturated carbon | -22.5
O=CC1CC(=O)OC1=O + CO = COC(O)C1CC(=O)OC1=O: addition of methanol to the carbonyl group | -13.9
O=CC1CC(=O)OC1=O + C = C=O + CC1CC(=O)OC1=O: exchange of groups with methane | 7.7
O=CC1CC(=O)OC1=O + O = O=C1CC(C(O)O)C(=O)O1: hydration of the carbonyl group | -8.9
O=CC1CC(=O)OC1=O + CN = CN=CC1CC(=O)OC1=O + O: imine formation with methylamine | -7.0
O=CC1CC(=O)OC1=O + C#N = N#CC(O)C1CC(=O)OC1=O: addition of hydrogen cyanide to the carbonyl group | -13.9
O=CC1CC(=O)OC1=O + OO = O=C1CC(C(=O)O)C(=O)O1 + O: oxidation of the C(=O)-H group with hydrogen peroxide | -86.7
O=CC1CC(=O)OC1=O + [H][H] = O=C1CC(CO)C(=O)O1: hydrogenation of the C=O bond | -20.2
CP(C)NC(C#N)C(=O)O + C = CC(=O)O + CP(C)NCC#N: exchange of groups with methane | -1.1
CP(C)NC(C#N)C(=O)O = CP(C)NCC#N + O=C=O: loss of carbon dioxide | -10.2
CP(C)NC(C#N)C(=O)O + CO = COC(=O)C(C#N)NP(C)C + O: esterification with methanol | -5.8
CP(C)NC(C#N)C(=O)O + CN = CNC(=O)C(C#N)NP(C)C + O: condensation of the acid with methylamine | -9.6
CP(C)NC(C#N)C(=O)O + C = C#N + CC(NP(C)C)C(=O)O: exchange of groups with methane | 2.3
CP(C)NC(C#N)C(=O)O + O = CP(C)NC(C(N)=O)C(=O)O: addition of water to the C≡N bond | -27.4
CP(C)NC(C#N)C(=O)O + ClCl = CP(C)NC(Cl)(C#N)C(=O)O + Cl: chlorination of a saturated carbon | -24.3
CP(C)NC(C#N)C(=O)O + ClCl = CP(CCl)NC(C#N)C(=O)O + Cl: chlorination of a saturated carbon | -27.5
CN(C)c1c[nH]nn1 + O[N+](=O)[O-] = CN(C)c1nn[nH]c1[N+](=O)[O-] + O: nitration of the aromatic ring with nitric acid | -24.4
CN(C)c1c[nH]nn1 + ClCl = CN(CCl)c1c[nH]nn1 + Cl: chlorination of a saturated carbon | -33.3
CN(C)c1c[nH]nn1 + ClCl = CN(C)c1nn[nH]c1Cl + Cl: chlorination of the aromatic ring | -23.5